**Computed conformers of CC[C@@]1(CSC2CCCCCCC2)C[C@@H](C(N)=O)C[C@]2(Cl)SC[C@@H]12 (gas phase, atoms numbered as in the SMILES, hydrogens last, machine-learned potential, ±0.4 kJ/mol)**

conformer: shape | energy above the lowest (kJ/mol)
- 1: C1-C2-C3-C4 -66°; C2-C3-C4-S5 -177°; C3-C4-S5-C6 -91°; C4-S5-C6-C7 170°; C14-C15-C16-N17 83° | 0.00
- 2: C1-C2-C3-C4 -66°; C2-C3-C4-S5 -66°; C3-C4-S5-C6 99°; C4-S5-C6-C7 -160°; C14-C15-C16-N17 -151° | 2.01
- 3: C1-C2-C3-C4 50°; C2-C3-C4-S5 -82°; C3-C4-S5-C6 -129°; C4-S5-C6-C7 68°; C14-C15-C16-N17 73° | 3.00
- 4: C1-C2-C3-C4 -71°; C2-C3-C4-S5 161°; C3-C4-S5-C6 75°; C4-S5-C6-C7 178°; C14-C15-C16-N17 70° | 8.91
- 5: C1-C2-C3-C4 -66°; C2-C3-C4-S5 180°; C3-C4-S5-C6 -176°; C4-S5-C6-C7 170°; C14-C15-C16-N17 78° | 10.45